Calculated bond strengths of CC(=O)Nc1ccc2nc(CN)[nH]c2c1 (isolated molecules, 298.15 K, ±3 kJ/mol)

| bond | radicals formed | bond dissociation enthalpy (kJ/mol) |
| --- | --- | --- |
| C-H | CC(=O)Nc1c[c]c2nc(CN)[nH]c2c1 + [H] | 478.8 |
| C-H | CC(=O)Nc1[c]c2[nH]c(CN)nc2cc1 + [H] | 477.2 |
| C-H | CC(=O)Nc1[c]cc2nc(CN)[nH]c2c1 + [H] | 473.5 |
| C-N | CC([NH])=O + NCc1nc2cc[c]cc2[nH]1 | 461.6 |
| C-C | CC(=O)Nc1ccc2n[c][nH]c2c1 + [CH2]N | 432.3 |
| N-H | CC(=O)Nc1ccc2nc(C[NH])[nH]c2c1 + [H] | 418.4 |
| C-H | [CH2]C(=O)Nc1ccc2nc(CN)[nH]c2c1 + [H] | 408.7 |
| N-H | CC(=O)Nc1ccc2c(c1)[N]C(CN)=N2 + [H] | 405.5 |
| N-H | CC(=O)[N]c1ccc2nc(CN)[nH]c2c1 + [H] | 392.6 |
| C-C | [CH3] + NCc1nc2ccc(N[C]=O)cc2[nH]1 | 367.0 |
| C-H | CC(=O)Nc1ccc2nc([CH]N)[nH]c2c1 + [H] | 349.0 |
| C-N | C[C]=O + [NH]c1ccc2nc(CN)[nH]c2c1 | 340.9 |
| C-N | [CH2]c1nc2ccc(NC(C)=O)cc2[nH]1 + [NH2] | 313.6 |